Geometry, computed (gas phase, Å, at the energy minimum)

**C[C@H](c1ccccc1)[C@@H]1CCCN1, C12H17N**

30
C[C@H](c1ccccc1)[C@@H]1CCCN1 C12H17N
H 0.377 1.659 0.643
H 1.169 2.046 -1.468
H 1.330 -1.084 -0.464
H -0.714 0.353 -4.924
H -1.575 1.519 2.140
C -1.552 -0.197 -3.023
C -0.653 0.468 -3.851
C 0.117 -0.399 1.054
C -0.498 0.765 -1.064
H 2.907 -2.110 1.203
H -2.070 2.253 0.612
C -1.474 -0.049 -1.644
C 0.324 1.278 -3.287
C 1.856 -1.884 1.372
C -0.385 0.903 0.436
H 1.323 -2.114 3.476
H -0.646 -1.179 0.882
C 0.400 1.422 -1.905
H 0.727 0.684 2.817
H -0.461 -0.572 3.153
H 2.456 -0.809 3.152
H -2.315 -0.831 -3.453
H 1.030 1.798 -3.920
H -2.468 0.571 0.954
C 1.577 -1.325 2.771
H -2.181 -0.573 -1.014
N 1.409 -0.799 0.504
H 1.276 -2.803 1.216
C -1.702 1.338 1.074
C 0.416 -0.328 2.556

Rotational constants (GHz): 1.575, 0.481, 0.430

**CC(=O)N[C@H]1CN[C@H]2CNC[C@@]21NC[C@@H]1CCCN[C@@H]1[Si](C)(C)C, C17H35N5OSi**

59
CC(=O)N[C@H]1CN[C@H]2CNC[C@@]21NC[C@@H]1CCCN[C@@H]1[Si](C)(C)C C17H35N5OSi
H 3.790 0.449 1.154
N -1.690 -3.397 -2.286
H -3.348 -2.120 -0.354
H -2.063 0.553 -2.872
C 2.565 2.529 3.334
H -4.486 -1.993 -1.710
C -0.229 -1.564 -2.922
H 0.304 2.627 0.027
H 1.819 -1.881 -2.453
H 3.465 0.181 -3.960
H 1.386 3.853 0.677
H -0.068 3.402 1.568
H -4.080 0.188 -1.902
C 1.576 0.074 -3.003
H 0.236 0.266 -0.341
H -1.032 1.228 5.053
H -0.719 -2.483 -0.383
C 0.741 3.013 0.949
H 3.735 2.028 0.368
H 1.673 -0.591 2.510
H 3.209 1.829 3.871
H -2.225 -0.362 3.624
C -0.265 -0.443 1.637
H -0.493 -1.422 2.077
C -1.256 -1.161 -1.850
N 1.150 -1.186 -2.730
H 1.823 2.911 4.037
C -2.017 0.152 -1.858
C -0.382 -3.109 -2.930
H -0.320 -3.496 -3.948
O 0.796 0.961 -3.308
H -0.550 2.176 3.642
H 2.717 0.716 -0.220
H 3.185 3.370 3.020
H -2.671 -1.805 -3.294
H -1.566 0.910 -1.221
H 0.421 -3.573 -2.350
H 1.119 0.582 4.474
C -0.772 1.155 3.997
C 3.128 1.175 0.679
C 0.138 -0.686 0.185
C -1.935 0.599 3.193
C 3.069 0.287 -2.951
H -0.555 -1.143 -3.874
H -2.793 1.269 3.266
H -1.347 1.383 1.281
C -2.372 -2.110 -2.278
H -2.331 -0.062 1.162
H 3.272 1.296 -2.607
C -1.531 0.404 1.737
H 1.130 -1.156 0.157
N -0.870 -1.491 -0.490
H -2.199 -4.101 -2.799
C -3.498 -1.709 -1.350
Si 1.765 1.723 1.843
N 0.373 0.259 3.873
H 3.573 -0.429 -2.303
C 0.866 0.155 2.483
N -3.362 -0.231 -1.331

Rotational constants (GHz): 0.311, 0.167, 0.128

**Fc1cn[nH]c1C#Cc1nncc2cccnc12, C12H6FN5**

24
Fc1cn[nH]c1C#Cc1nncc2cccnc12 C12H6FN5
N -0.060 0.233 2.571
C -0.946 1.653 -0.424
C -1.499 2.604 -1.301
H 1.503 -2.806 -1.911
F -1.095 1.774 -3.530
N -2.571 4.506 -1.875
C 1.431 -2.613 -0.848
H -2.254 4.027 0.072
N 0.440 -0.601 3.520
N 0.816 -1.502 -0.502
H 2.295 -3.963 2.148
C 1.050 -1.701 3.160
H 2.474 -4.427 -0.305
N -2.120 3.742 -0.880
C -1.572 2.671 -2.680
H -2.488 4.260 -3.958
H 1.424 -2.317 3.969
C -0.480 0.858 0.358
C 1.887 -3.286 1.409
C -2.240 3.858 -2.992
C 1.233 -2.104 1.813
C 0.721 -1.256 0.826
C 0.069 -0.070 1.292
C 1.985 -3.539 0.067

Rotational constants (GHz): 0.956, 0.203, 0.167

**c1ccc2c(c1)N[C@H]1NCC[C@H]21, C10H12N2**

24
c1ccc2c(c1)N[C@H]1NCC[C@H]21 C10H12N2
N -0.764 -1.560 -0.575
C -2.880 0.373 1.855
H -0.245 2.476 1.405
H -2.360 2.276 2.688
H -1.165 -1.489 -1.506
C -1.328 -0.564 0.304
H 1.915 -2.306 -1.666
C 0.635 -1.119 -0.603
C -0.502 0.572 0.446
H -3.134 -1.554 0.903
N 1.499 -1.388 -1.725
C -2.065 1.488 2.009
H -3.801 0.304 2.416
H 2.655 0.163 -2.593
C 2.088 0.688 -0.544
C 2.558 -0.329 -1.627
H 2.525 0.456 0.428
H 1.060 -1.473 0.349
C -0.869 1.599 1.295
C -2.516 -0.673 1.004
H 3.526 -0.760 -1.371
H 0.211 0.720 -1.527
C 0.603 0.391 -0.554
H 2.355 1.708 -0.810

Rotational constants (GHz): 2.442, 0.687, 0.550

**c1ccc2c(c1)N[C@H]1NCC[C@@H]21, C10H12N2**

24
c1ccc2c(c1)N[C@H]1NCC[C@@H]21 C10H12N2
H -0.033 -2.841 -0.231
C -1.585 2.409 0.824
C -1.188 0.079 -0.624
H -0.276 1.543 2.300
H 2.333 -1.401 1.517
H 1.967 0.332 1.523
C -0.762 1.408 1.342
H 1.994 -2.539 -0.958
C 0.189 -1.790 -0.406
C 2.202 -0.571 -0.472
H -0.775 -1.223 -2.159
C -2.005 1.069 -1.157
C 0.299 -0.948 0.907
H -1.749 3.319 1.382
C -2.192 2.235 -0.417
N -0.905 -1.179 -1.160
N 1.474 -1.683 -1.101
H -2.487 0.938 -2.116
C 1.791 -0.607 0.999
C -0.567 0.248 0.613
H 1.880 0.366 -0.929
H -0.055 -1.499 1.777
H 3.272 -0.678 -0.636
H -2.825 3.016 -0.816

Rotational constants (GHz): 1.999, 0.809, 0.668